Elephant cut from zinc oxide, Zn27O27, heated, 1.5 ps at each temperature, computed

| temperature (K) | bonds left from before heating | pieces | outcome |
| --- | --- | --- | --- |
| 300 | 96% | 1 | bends but holds |
| 700 | 92% | 1 | bends but holds |
| 1100 | 82% | 1 | rearranges |
| 1600 | 72% | 1 | rearranges |
| 2200 | 54% | 1 | loses its order |

Relaxed (Å):
Zn (-6.84, -0.14, -2.50); O (-7.08, -1.57, -1.24); O (-5.50, -0.01, 1.50); O (-7.00, -1.03, -4.20); O (-5.57, 1.11, -2.10); Zn (-5.23, -2.20, -1.16); Zn (-5.28, -1.81, -4.08); Zn (-5.07, 0.88, -0.26); Zn (-3.88, 0.88, -3.11); O (-4.65, -3.02, -2.76); O (-4.06, -1.00, -0.36); O (-3.72, -0.76, -4.05); O (-3.58, 1.79, 0.61); O (-2.44, 1.97, -2.65); Zn (-2.13, -1.33, -0.22); Zn (-2.89, -2.08, -2.88); Zn (-3.54, 0.10, 1.63); Zn (-2.38, 1.73, -0.77); O (-1.49, -2.32, -1.72); O (-1.87, -0.77, 1.67); O (-0.94, 0.39, -0.77); Zn (0.07, -1.23, -1.98); Zn (-0.40, 0.24, 1.14); Zn (-0.65, 1.34, -2.78); O (1.68, -1.59, -0.94); O (0.26, -0.19, -3.58); O (1.36, 0.82, 1.06); O (1.09, 2.17, -2.33); Zn (3.20, -2.54, -1.44); Zn (1.88, 0.77, -3.51); Zn (2.43, -0.68, 0.57); Zn (1.59, 1.65, -0.65); O (3.70, 0.65, -3.79); O (4.25, -0.89, 1.03); O (5.28, 2.79, -6.01); O (3.60, 1.51, -0.65); Zn (7.70, 0.45, -9.44); Zn (4.56, 0.42, -2.16); Zn (4.90, 1.98, -4.46); Zn (4.79, 1.08, 0.89); Zn (6.48, 2.28, -7.17); Zn (4.78, 2.95, -1.19); O (7.72, 1.86, -8.33); O (6.12, -0.31, -1.35); O (5.76, 2.31, -2.69); O (6.20, 0.75, 2.31); O (6.06, 2.60, 0.17); Zn (5.29, -1.97, -0.51); Zn (7.04, 1.57, -1.46); Zn (5.96, -1.09, 1.99); Zn (7.41, 1.68, 1.22); O (6.87, -2.15, 0.70); O (8.44, 0.97, -0.24); Zn (7.74, -0.76, -0.20)

* * *

Pyramid cut from potassium bromide, K19Br19, heated, 1.5 ps at each temperature

| temperature (K) | bonds left from before heating | pieces | outcome |
| --- | --- | --- | --- |
| 300 | 97% | 1 | holds its shape |
| 700 | 95% | 1 | holds its shape |
| 1100 | 88% | 1 | bends but holds |
| 1600 | 70% | 1 | loses its order |
| 2200 | 42% | 1 | loses its order |

Relaxed (Å):
Br (-4.65, -4.67, 6.61); K (-5.47, -2.34, 4.65); Br (-6.15, 0.64, 3.48); K (-6.24, 3.53, 2.46); Br (-5.48, 5.34, 4.88); K (-2.33, -5.48, 4.64); Br (-3.21, -3.20, 2.52); K (-2.70, -2.71, 8.08); K (-3.12, -0.03, 2.63); Br (-3.39, -0.39, 6.05); Br (-3.07, 3.24, 2.34); K (-4.03, 2.56, 5.44); K (-2.75, 6.17, 3.64); Br (0.65, -6.14, 3.45); K (-0.03, -3.11, 2.62); Br (-0.38, -3.39, 6.04); Br (0.08, 0.09, 2.79); K (-0.26, -0.26, 6.01); Br (-0.60, -0.61, 9.33); K (0.06, 3.29, 2.95); Br (-0.65, 3.00, 6.16); K (-0.58, 2.50, 9.28); Br (0.19, 6.46, 2.83); K (3.53, -6.23, 2.41); Br (3.24, -3.06, 2.31); K (2.57, -4.04, 5.41); K (3.29, 0.07, 2.94); Br (3.01, -0.65, 6.15); K (2.50, -0.59, 9.27); Br (3.26, 3.27, 3.37); K (2.65, 2.66, 6.41); Br (2.50, 2.49, 9.50); K (3.30, 6.45, 2.75); Br (5.34, -5.48, 4.83); K (6.17, -2.75, 3.61); Br (6.46, 0.21, 2.86); K (6.45, 3.32, 2.82); Br (6.32, 6.34, 2.68)

* * *

Snowman cut from different solids and heated, 1.5 ps at each temperature

cut from,atoms,300 K,700 K,1100 K,1600 K,2200 K
potassium bromide,K13Br13,loses its shape without heat,loses its shape without heat,loses its shape without heat,loses its shape without heat,loses its shape without heat
table salt,Na14Cl14,bends but holds,rearranges,rearranges,loses its order,loses its order
gallium nitride,Ga10N10,bends but holds,bends but holds,bends but holds,rearranges,loses a piece
copper,Cu32,loses its shape without heat,loses its shape without heat,loses its shape without heat,loses its shape without heat,loses its shape without heat
silicon carbide,C15H34Si16,holds its shape,holds its shape,holds its shape,holds its shape,holds its shape
diamond,C35H38,holds its shape,holds its shape,holds its shape,holds its shape,holds its shape
zinc oxide,Zn10O10,bends but holds,bends but holds,bends but holds,bends but holds,loses its order
germanium,Ge34H36,holds its shape,holds its shape,holds its shape,holds its shape,holds its shape
silver,Ag32,bends but holds,bends but holds,bends but holds,loses its order,loses its order and draws into a ball
zinc sulfide,Zn11S11,bends but holds,bends but holds,bends but holds,rearranges,rearranges
magnesium oxide,Mg14O14,loses its shape without heat,loses its shape without heat,loses its shape without heat,loses its shape without heat,loses its shape without heat
silver chloride,Ag14Cl14,loses its shape without heat,loses its shape without heat,loses its shape without heat,loses its shape without heat,loses its shape without heat
gold,Au32,loses its shape without heat,loses its shape without heat,loses its shape without heat,loses its shape without heat,loses its shape without heat
silicon,H36Si30,holds its shape,holds its shape,holds its shape,holds its shape,holds its shape
lithium fluoride,Li15F15,loses its shape without heat,loses its shape without heat,loses its shape without heat,loses its shape without heat,loses its shape without heat

* * *

Starfish cut from silicon carbide, C11H26Si10, heated, 1.5 ps at each temperature

temperature (K),bonds left from before heating,pieces,outcome
300,100%,1,holds its shape
700,100%,1,holds its shape
1100,100%,1,holds its shape
1600,100%,1,holds its shape
2200,100%,1,holds its shape